Bonds broken and formed (computed, isolated molecules, 298.15 K, bond dissociation enthalpies in kJ/mol, ±2 kJ/mol)

CC(C)(C)CC#CCCN + water (O) → tert-butanol (CC(C)(C)O) + CC#CCCN; broken C-C in CC(C)(C)CC#CCCN 321, O-H in water (O) 496; formed C-O in tert-butanol (CC(C)(C)O) 402, C-H in CC#CCCN 380; ΔH 817 - 782 = 35 kJ/mol